Proton affinities of NCC1CCC(S)CC1 (computed, gas phase, 298.15 K, ±0.5 kcal/mol):

ion formed: atom; proton affinity (kcal/mol)
[NH3+]CC1CCC(S)CC1: N; 219.4
NCC1CCC([SH2+])CC1: S; 196.8